Effects of one substituent, computed (gas phase, 298.15 K, from a machine-learned potential, ±2 kJ/mol)

Bond dissociation enthalpy

{"substituent": "H", "molecule": "CN(C=O)CC(C)(C)C", "product": "CN([C]=O)CC(C)(C)C + [H]", "bond_dissociation_enthalpy_kj_per_mol": 393.9}
{"substituent": "4-pyridyl", "molecule": "CC(C)(C)CN(C=O)Cc1ccncc1", "product": "CC(C)(C)CN([C]=O)Cc1ccncc1 + [H]", "bond_dissociation_enthalpy_kj_per_mol": 394.6}
{"substituent": "nitro", "molecule": "CC(C)(C)CN(C=O)C[N+](=O)[O-]", "product": "CC(C)(C)CN([C]=O)C[N+](=O)[O-] + [H]", "bond_dissociation_enthalpy_kj_per_mol": 395.9}
{"substituent": "acetamido", "molecule": "CC(=O)NCN(C=O)CC(C)(C)C", "product": "CC(=O)NCN([C]=O)CC(C)(C)C + [H]", "bond_dissociation_enthalpy_kj_per_mol": 398.7}
{"substituent": "2-hydroxyethyl", "molecule": "CC(C)(C)CN(C=O)CCCO", "product": "CC(C)(C)CN([C]=O)CCCO + [H]", "bond_dissociation_enthalpy_kj_per_mol": 399.5}
{"substituent": "silyl", "molecule": "CC(C)(C)CN(C=O)C[SiH3]", "product": "CC(C)(C)CN([C]=O)C[SiH3] + [H]", "bond_dissociation_enthalpy_kj_per_mol": 401.0}

Deprotonation enthalpy

{"substituent": "cyano", "molecule": "N#CC(CO)NC(=O)c1ccccc1", "product": "N#CC(CO)[N-]C(=O)c1ccccc1", "deprotonation_enthalpy_kj_per_mol": 1382.7}
{"substituent": "nitro", "molecule": "O=C(NC(CO)[N+](=O)[O-])c1ccccc1", "product": "O=C([N-]C(CO)[N+](=O)[O-])c1ccccc1", "deprotonation_enthalpy_kj_per_mol": 1389.0}
{"substituent": "carboxy", "molecule": "O=C(NC(CO)C(=O)O)c1ccccc1", "product": "O=C([N-]C(CO)C(=O)O)c1ccccc1", "deprotonation_enthalpy_kj_per_mol": 1392.4}
{"substituent": "trifluoromethyl", "molecule": "O=C(NC(CO)C(F)(F)F)c1ccccc1", "product": "O=C([N-]C(CO)C(F)(F)F)c1ccccc1", "deprotonation_enthalpy_kj_per_mol": 1396.2}
{"substituent": "methylsulfonyl", "molecule": "CS(=O)(=O)C(CO)NC(=O)c1ccccc1", "product": "CS(=O)(=O)C(CO)[N-]C(=O)c1ccccc1", "deprotonation_enthalpy_kj_per_mol": 1403.6}
{"substituent": "fluoro", "molecule": "O=C(NC(F)CO)c1ccccc1", "product": "O=C([N-]C(F)CO)c1ccccc1", "deprotonation_enthalpy_kj_per_mol": 1406.7}
{"substituent": "bromo", "molecule": "O=C(NC(Br)CO)c1ccccc1", "product": "O=C([N-]C(Br)CO)c1ccccc1", "deprotonation_enthalpy_kj_per_mol": 1409.0}
{"substituent": "chloro", "molecule": "O=C(NC(Cl)CO)c1ccccc1", "product": "O=C([N-]C(Cl)CO)c1ccccc1", "deprotonation_enthalpy_kj_per_mol": 1410.5}
{"substituent": "mercapto", "molecule": "O=C(NC(S)CO)c1ccccc1", "product": "O=C([N-]C(S)CO)c1ccccc1", "deprotonation_enthalpy_kj_per_mol": 1414.3}
{"substituent": "formyl", "molecule": "O=CC(CO)NC(=O)c1ccccc1", "product": "O=CC(CO)[N-]C(=O)c1ccccc1", "deprotonation_enthalpy_kj_per_mol": 1415.5}
{"substituent": "carbamoyl", "molecule": "NC(=O)C(CO)NC(=O)c1ccccc1", "product": "NC(=O)C(CO)[N-]C(=O)c1ccccc1", "deprotonation_enthalpy_kj_per_mol": 1418.4}
{"substituent": "ethynyl", "molecule": "C#CC(CO)NC(=O)c1ccccc1", "product": "C#CC(CO)[N-]C(=O)c1ccccc1", "deprotonation_enthalpy_kj_per_mol": 1420.3}
{"substituent": "phenyl", "molecule": "O=C(NC(CO)c1ccccc1)c1ccccc1", "product": "O=C([N-]C(CO)c1ccccc1)c1ccccc1", "deprotonation_enthalpy_kj_per_mol": 1420.7}
{"substituent": "acetoxy", "molecule": "CC(=O)OC(CO)NC(=O)c1ccccc1", "product": "CC(=O)OC(CO)[N-]C(=O)c1ccccc1", "deprotonation_enthalpy_kj_per_mol": 1420.7}
{"substituent": "methylthio", "molecule": "CSC(CO)NC(=O)c1ccccc1", "product": "CSC(CO)[N-]C(=O)c1ccccc1", "deprotonation_enthalpy_kj_per_mol": 1421.1}
{"substituent": "acetyl", "molecule": "CC(=O)C(CO)NC(=O)c1ccccc1", "product": "CC(=O)C(CO)[N-]C(=O)c1ccccc1", "deprotonation_enthalpy_kj_per_mol": 1421.8}
{"substituent": "acetamido", "molecule": "CC(=O)NC(CO)NC(=O)c1ccccc1", "product": "CC(=O)NC(CO)[N-]C(=O)c1ccccc1", "deprotonation_enthalpy_kj_per_mol": 1422.9}
{"substituent": "hydroxymethyl", "molecule": "O=C(NC(CO)CO)c1ccccc1", "product": "O=C([N-]C(CO)CO)c1ccccc1", "deprotonation_enthalpy_kj_per_mol": 1424.6}
{"substituent": "tert-butyl", "molecule": "CC(C)(C)C(CO)NC(=O)c1ccccc1", "product": "CC(C)(C)C(CO)[N-]C(=O)c1ccccc1", "deprotonation_enthalpy_kj_per_mol": 1427.8}
{"substituent": "methoxycarbonyl", "molecule": "COC(=O)C(CO)NC(=O)c1ccccc1", "product": "COC(=O)C(CO)[N-]C(=O)c1ccccc1", "deprotonation_enthalpy_kj_per_mol": 1429.2}
{"substituent": "vinyl", "molecule": "C=CC(CO)NC(=O)c1ccccc1", "product": "C=CC(CO)[N-]C(=O)c1ccccc1", "deprotonation_enthalpy_kj_per_mol": 1429.4}
{"substituent": "methoxy", "molecule": "COC(CO)NC(=O)c1ccccc1", "product": "COC(CO)[N-]C(=O)c1ccccc1", "deprotonation_enthalpy_kj_per_mol": 1431.0}
{"substituent": "dimethylamino", "molecule": "CN(C)C(CO)NC(=O)c1ccccc1", "product": "CN(C)C(CO)[N-]C(=O)c1ccccc1", "deprotonation_enthalpy_kj_per_mol": 1431.6}
{"substituent": "hydroxy", "molecule": "O=C(NC(O)CO)c1ccccc1", "product": "O=C([N-]C(O)CO)c1ccccc1", "deprotonation_enthalpy_kj_per_mol": 1432.1}
{"substituent": "ethyl", "molecule": "CCC(CO)NC(=O)c1ccccc1", "product": "CCC(CO)[N-]C(=O)c1ccccc1", "deprotonation_enthalpy_kj_per_mol": 1432.8}
{"substituent": "isopropyl", "molecule": "CC(C)C(CO)NC(=O)c1ccccc1", "product": "CC(C)C(CO)[N-]C(=O)c1ccccc1", "deprotonation_enthalpy_kj_per_mol": 1433.3}
{"substituent": "amino", "molecule": "NC(CO)NC(=O)c1ccccc1", "product": "NC(CO)[N-]C(=O)c1ccccc1", "deprotonation_enthalpy_kj_per_mol": 1434.4}
{"substituent": "methyl", "molecule": "CC(CO)NC(=O)c1ccccc1", "product": "CC(CO)[N-]C(=O)c1ccccc1", "deprotonation_enthalpy_kj_per_mol": 1436.4}
{"substituent": "cyclopropyl", "molecule": "O=C(NC(CO)C1CC1)c1ccccc1", "product": "O=C([N-]C(CO)C1CC1)c1ccccc1", "deprotonation_enthalpy_kj_per_mol": 1437.5}
{"substituent": "H", "molecule": "O=C(NCCO)c1ccccc1", "product": "O=C([N-]CCO)c1ccccc1", "deprotonation_enthalpy_kj_per_mol": 1440.7}
{"substituent": "aminomethyl", "molecule": "NCC(CO)NC(=O)c1ccccc1", "product": "NCC(CO)[N-]C(=O)c1ccccc1", "deprotonation_enthalpy_kj_per_mol": 1443.7}